Bonds broken and formed, calculated (isolated molecules, 298.15 K, bond dissociation enthalpies in kcal/mol, ±0.5 kcal/mol):

O=C(O)CCCF + bromine, BrBr -> O=C(O)CCBr + FCBr
Broken: C-C in O=C(O)CCCF 92.7, Br-Br in bromine, BrBr 46.0
Formed: C-Br in O=C(O)CCBr 70.2, C-Br in FCBr 69.8
ΔH = 138.7 - 140.0 = -1.3 kcal/mol

O=CCCCBr + hydrogen sulfide, S -> O=CS + CCCBr
Broken: C-C in O=CCCCBr 84.6, S-H in hydrogen sulfide, S 90.9
Formed: C-S in O=CS 73.9, C-H in CCCBr 101.8
ΔH = 175.5 - 175.7 = -0.2 kcal/mol